Conformers of NC(=O)N1CC[C@H]2CC[C@H]([N+](=O)[O-])[C@]21NC[C@H]1CCCCS1, computed (gas phase, atoms numbered as in the SMILES, hydrogens last, machine-learned potential, ±0.4 kJ/mol)

| conformer | shape | energy above the lowest (kJ/mol) |
| --- | --- | --- |
| 1 | H23-N1-C2-O3 11°; N1-C2-N4-C5 177°; C9-C10-N11-O12 -52°; C10-C14-N15-C16 -176°; C14-N15-C16-C17 -175°; hydrogen bond N1-H···N15 2.19 Å; hydrogen bond N15-H···O12 2.11 Å | 0.00 |
| 2 | H23-N1-C2-O3 7°; N1-C2-N4-C5 175°; C9-C10-N11-O12 -33°; C10-C14-N15-C16 -176°; C14-N15-C16-C17 -75° | 3.88 |
| 3 | H23-N1-C2-O3 -149°; N1-C2-N4-C5 0°; C9-C10-N11-O12 -62°; C10-C14-N15-C16 176°; C14-N15-C16-C17 -163°; C16 on C17 equatorial; hydrogen bond N15-H···O12 2.10 Å | 4.18 |
| 4 | H23-N1-C2-O3 -13°; N1-C2-N4-C5 175°; C9-C10-N11-O12 -15°; C10-C14-N15-C16 -174°; C14-N15-C16-C17 -170°; hydrogen bond N1-H···O13 1.95 Å | 5.46 |
| 5 | H23-N1-C2-O3 -158°; N1-C2-N4-C5 -4°; C9-C10-N11-O12 -42°; C10-C14-N15-C16 -175°; C14-N15-C16-C17 -172° | 6.26 |